**Computed vibrations (gas phase, harmonic)**

C=C[C@@]1(CN)N[C@@H](CNO)N[C@H](OCC=O)[C@@H]1/N=C/c1ncon1, C13H21N7O4:

Vibrational wavenumbers, cm⁻¹: 11, 26, 31, 34, 49, 66, 75, 84, 90, 103, 123, 136, 154, 173, 196, 202, 214, 220, 232, 247, 277, 295, 303, 310, 330, 332, 347, 381, 389, 415, 440, 455, 512, 564, 592, 609, 628, 664, 683, 707, 724, 740, 746, 750, 790, 812, 864, 881, 895, 910, 915, 930, 936, 945, 959, 974, 978, 986, 1000, 1022, 1030, 1051, 1063, 1083, 1088, 1102, 1106, 1120, 1129, 1144, 1149, 1172, 1179, 1199, 1220, 1223, 1243, 1263, 1265, 1281, 1308, 1315, 1327, 1339, 1344, 1360, 1368, 1374, 1385, 1397, 1414, 1422, 1426, 1434, 1443, 1444, 1462, 1478, 1496, 1506, 1513, 1518, 1520, 1583, 1650, 1680, 1710, 1796, 2919, 2922, 2971, 3007, 3010, 3020, 3023, 3027, 3074, 3090, 3123, 3148, 3182, 3241, 3280, 3472, 3500, 3509, 3540, 3585, 3838
Zero-point energy: 230.2 kcal/mol
Entropy at 298.15 K (vibrations below 60 cm^-1 counted as 60): 689.6 J/(mol K)
Rotational constants (GHz): 0.387, 0.138, 0.119

C=C[C@@]1(CO)CCC[C@@H](C(N)=O)N1, C9H16N2O2:

Vibrational wavenumbers, cm⁻¹: 60, 76, 89, 120, 130, 186, 207, 254, 292, 297, 320, 336, 343, 383, 417, 455, 480, 504, 555, 568, 607, 643, 691, 748, 774, 844, 862, 892, 911, 935, 948, 967, 995, 1003, 1028, 1046, 1072, 1096, 1098, 1133, 1151, 1164, 1198, 1225, 1236, 1302, 1311, 1319, 1332, 1358, 1365, 1378, 1385, 1391, 1396, 1422, 1453, 1482, 1493, 1505, 1508, 1516, 1594, 1688, 1768, 3006, 3014, 3033, 3035, 3041, 3080, 3090, 3109, 3122, 3134, 3157, 3246, 3479, 3586, 3733, 3805
Zero-point energy: 158.6 kcal/mol
Entropy at 298.15 K (vibrations below 60 cm^-1 counted as 60): 470.5 J/(mol K)
Rotational constants (GHz): 1.108, 0.586, 0.523